**Electron affinities of radicals (calculated, isolated molecules, 298.15 K, machine-learned potential, ±0.03 eV)**

| radical | anion | electron affinity (eV) |
| --- | --- | --- |
| COC(=O)c1ccc2cc([NH])oc2c1 | COC(=O)c1ccc2cc([NH-])oc2c1 | 2.318 |
| [CH2]C(=O)Nc1cc2ccc(C(=O)OC)cc2o1 | [CH2-]C(=O)Nc1cc2ccc(C(=O)OC)cc2o1 | 2.401 |
| COC(=O)c1ccc2cc(C[O])oc2c1 | COC(=O)c1ccc2cc(C[O-])oc2c1 | 2.566 |
| COC(=O)c1ccc2cc([O])oc2c1 | COC(=O)c1ccc2cc([O-])oc2c1 | 2.763 |
| COC(=O)c1ccc2cc([S])oc2c1 | COC(=O)c1ccc2cc([S-])oc2c1 | 2.868 |
| COC(=O)c1ccc2cc([N]C(C)=O)oc2c1 | COC(=O)c1ccc2cc([N-]C(C)=O)oc2c1 | 3.034 |